## Calculated electron affinities of radicals (gas phase, 298.15 K, ±0.5 kcal/mol)

| radical | anion | electron affinity (kcal/mol) |
| --- | --- | --- |
| C=NOC(=O)[CH]CC(=O)O | C=NOC(=O)[CH-]CC(=O)O | 63.3 |
| C=NOC(=O)C[CH]C(=O)O | C=NOC(=O)C[CH-]C(=O)O | 47.7 |
| C=NOC(=O)CCC([O])=O | C=NOC(=O)CCC(=O)[O-] | 83.4 |
| CC1CC([N]O)N(C)CC1B(O)O | CC1CC([N-]O)N(C)CC1B(O)O | 17.8 |
| CC1CC(N[O])N(C)CC1B(O)O | CC1CC(N[O-])N(C)CC1B(O)O | 20.4 |
| CC1CC(NO)N(C)CC1B([O])O | CC1CC(NO)N(C)CC1B([O-])O | 70.8 |
| O=C[C]1CCCC(Br)C1 | O=C[C-]1CCCC(Br)C1 | 47.0 |
| [O]C(=O)CCCS | O=C([O-])CCCS | 84.8 |
| O=C(O)[CH]CCS | O=C(O)[CH-]CCS | 46.2 |
| O=C(O)CCC[S] | O=C(O)CCC[S-] | 64.7 |
| [O]CC1(Cc2cscn2)CC(C#CC(F)(F)F)O1 | [O-]CC1(Cc2cscn2)CC(C#CC(F)(F)F)O1 | 58.7 |
| Fc1ccc(C2=CC(c3ccco3)=N[N]2)cc1 | Fc1ccc(-c2cc(-c3ccco3)n[n-]2)cc1 | 68.8 |
| [O]C(=O)c1ccncc1O | O=C([O-])c1ccncc1O | 105.8 |
| [O]c1cnccc1C(=O)O | O=C(O)c1ccncc1[O-] | 85.2 |